Calculated proton affinities (gas phase, 298.15 K, from a machine-learned potential, ±0.6 kcal/mol)

**O=C(CCl)Nc1cccc(Cl)c1**

ion formed	atom	proton affinity (kcal/mol)
[OH+]=C(CCl)Nc1cccc(Cl)c1	O	202.6

**O=C(CCl)Nc1cccc(O)c1**

ion formed	atom	proton affinity (kcal/mol)
Oc1cccc(NC(=[OH+])CCl)c1	O	205.5
O=C(CCl)Nc1cccc([OH2+])c1	O	180.0

**O=C(CCl)Nc1cccc([N+](=O)[O-])c1**

ion formed	atom	proton affinity (kcal/mol)
O=[N+]([O-])c1cccc(NC(=[OH+])CCl)c1	O	198.2

**O=C(CF)Nc1cccc(-c2ccccc2)c1**

ion formed	atom	proton affinity (kcal/mol)
[OH+]=C(CF)Nc1cccc(-c2ccccc2)c1	O	205.5